Computed tautomers (gas phase, 298.15 K, from a machine-learned potential, ±2 kJ/mol)

tautomer A	tautomer B	ΔH (A to B) (kJ/mol)	ΔG (A to B) (kJ/mol)
COc1ccc(C=CO)cc1	COc1ccc(CC=O)cc1	-23.1	-25.8